# Calculated conformers of CC(C)c1cc(N)ccc1C[C@]12CCC[C@@]1(CN)[C@@H](C)SC2 (isolated molecules, atoms numbered as in the SMILES, hydrogens last, machine-learned potential, ±0.4 kJ/mol)

conformer,shape,relative energy (kJ/mol)
1,C1-C2-C4-C5 85°; C5-C6-N7-H31 -155°; C9-C10-C11-C12 83°; C10-C11-C12-C13 -65°; C15-C16-C17-N18 -56°,0.0
2,C1-C2-C4-C5 58°; C5-C6-N7-H31 -28°; C9-C10-C11-C12 -88°; C10-C11-C12-C13 -70°; C15-C16-C17-N18 60°,6.7
3,C1-C2-C4-C5 69°; C5-C6-N7-H31 -26°; C9-C10-C11-C12 86°; C10-C11-C12-C13 -67°; C15-C16-C17-N18 -171°,9.0
4,C1-C2-C4-C5 -68°; C5-C6-N7-H31 -155°; C9-C10-C11-C12 -88°; C10-C11-C12-C13 -62°; C15-C16-C17-N18 172°,10.1
5,C1-C2-C4-C5 44°; C5-C6-N7-H31 27°; C9-C10-C11-C12 -85°; C10-C11-C12-C13 -59°; C15-C16-C17-N18 -41°,12.8